# Computed electron affinities of radicals (isolated molecules, 298.15 K, from a machine-learned potential, ±0.02 eV)

| radical | anion | electron affinity (eV) |
| --- | --- | --- |
| [O]B(O)C1CCCOC1 | [O-]B(O)C1CCCOC1 | 3.292 |
| O=C[C]1C=CCC1 | O=C[C-]1C=CCC1 | 1.515 |
| [O]c1cccnc1F | [O-]c1cccnc1F | 2.737 |